Calculated positions (Å), relaxed molecules. Atoms in no particular order

16
C6H7ClO2
O 0.40 2.53 -1.12
H 0.04 -3.24 -0.45
H 1.12 3.98 0.48
O 1.03 3.13 0.94
H -1.53 0.41 -0.57
C -0.18 -1.27 0.36
C -0.71 0.09 0.05
H -0.83 -2.10 -1.50
H 0.02 -1.52 1.40
C 0.42 0.89 0.62
C -0.66 -2.41 -0.47
H 1.17 -0.24 -1.27
C 0.68 -0.25 -0.31
C 0.60 2.25 0.03
Cl -2.22 -3.05 0.15
H 0.67 0.80 1.67

Bonds of each atom but hydrogen, with their lengths:
O1: C14 1.20
O4: H3 0.97, C14 1.34
C6: C7 1.49, H9 1.09, C11 1.49, C13 1.49
C7: H5 1.08, C6 1.49, C10 1.50, C13 1.48
C10: C7 1.50, C13 1.49, C14 1.49, H16 1.08
C11: H2 1.09, C6 1.49, H8 1.09, Cl15 1.80
C13: C6 1.49, C7 1.48, C10 1.49, H12 1.08
C14: O1 1.20, O4 1.34, C10 1.49
Cl15: C11 1.80

Double bond: O1=C14

C6 [C@@H]: H9, C11, C13 clockwise seen from C7

SMILES: O=C(O)[C@H]1[C@@H]2[C@@H](CCl)[C@H]12

Atoms in the order of the SMILES: O1, C14, O4, C10, C7, C6, C11, Cl15, C13


14
C5H7ClO
H -1.09 -1.13 1.10
H 0.23 1.01 1.17
H 0.33 -0.45 -1.55
O -1.70 1.52 -1.23
C 0.97 -1.45 0.31
H 1.18 1.57 -0.19
H -1.02 -2.18 -0.38
C 0.27 1.02 0.08
Cl -0.94 3.45 0.35
H 1.42 -1.17 1.25
C 0.28 -0.38 -0.47
C -0.53 -1.43 0.22
H 1.50 -2.22 -0.23
C -0.89 1.83 -0.42

Bonds of each atom but hydrogen, with their lengths:
O4: C14 1.19
C5: H10 1.08, C11 1.49, C12 1.50, H13 1.08
C8: H2 1.09, H6 1.10, C11 1.50, C14 1.50
Cl9: C14 1.79
C11: H3 1.08, C5 1.49, C8 1.50, C12 1.49
C12: H1 1.09, C5 1.50, H7 1.08, C11 1.49
C14: O4 1.19, C8 1.50, Cl9 1.79

Double bond: O4=C14

SMILES: O=C(Cl)CC1CC1

Atoms in the order of the SMILES: O4, C14, Cl9, C8, C11, C12, C5


23
C9H12O2
H 4.42 2.05 -0.47
C -2.26 -2.98 0.75
C 0.19 0.84 0.14
C -1.79 -1.25 -0.50
H -2.04 -3.95 1.16
C -0.94 -0.48 -1.44
H 3.34 3.13 0.42
C 2.68 1.06 0.38
H 2.88 2.55 -1.18
H -4.18 -2.29 1.49
C 3.37 2.27 -0.25
C -3.31 -2.13 0.89
C 1.26 1.36 0.74
O 0.30 -0.07 -0.87
H -3.59 -0.11 -0.07
H -0.67 -1.09 -2.30
O -1.33 -2.47 -0.10
C -3.00 -0.99 0.07
H -0.82 1.09 0.44
H 2.71 0.22 -0.31
H 1.07 2.08 1.53
H 3.22 0.76 1.28
H -1.51 0.39 -1.78

Bonds of each atom but hydrogen, with their lengths:
C2: H5 1.08, C12 1.36, O17 1.36
C3: C13 1.33, O14 1.36, H19 1.08
C4: C6 1.48, O17 1.36, C18 1.36
C6: C4 1.48, O14 1.42, H16 1.09, H23 1.09
C8: C11 1.53, C13 1.50, H20 1.09, H22 1.09
C11: H1 1.10, H7 1.09, C8 1.53, H9 1.09
C12: C2 1.36, H10 1.07, C18 1.44
C13: C3 1.33, C8 1.50, H21 1.09
O14: C3 1.36, C6 1.42
O17: C2 1.36, C4 1.36
C18: C4 1.36, C12 1.44, H15 1.07

Double bond: C3=C13
Aromatic bonds: C2:C12, C2:O17, C4:O17, C4:C18, C12:C18

C13=C3 Z: C8 and O14 on the same side

SMILES: CC/C=C\OCc1ccco1

Atoms in the order of the SMILES: C11, C8, C13, C3, O14, C6, C4, C18, C12, C2, O17


17
C5H7FO3S
H 0.54 -3.00 -2.89
C 0.84 -2.03 -2.52
F 2.09 -1.73 -3.03
O -1.99 2.48 1.33
H 0.20 1.51 2.48
C -1.46 1.25 1.21
C 0.02 1.25 1.44
S 0.86 -2.12 -0.73
C 0.64 -0.09 1.11
H 0.46 2.05 0.83
O -2.12 0.27 0.96
H 0.15 -1.25 -2.82
H 0.15 -0.89 1.66
O 0.33 0.43 -1.21
C 0.55 -0.40 -0.37
H 1.69 -0.10 1.38
H -2.94 2.38 1.18

Bonds of each atom but hydrogen, with their lengths:
C2: H1 1.08, F3 1.38, S8 1.79, H12 1.08
F3: C2 1.38
O4: C6 1.34, H17 0.97
C6: O4 1.34, C7 1.50, O11 1.21
C7: H5 1.09, C6 1.50, C9 1.51, H10 1.10
S8: C2 1.79, C15 1.78
C9: C7 1.51, H13 1.09, C15 1.51, H16 1.08
O11: C6 1.21
O14: C15 1.20
C15: S8 1.78, C9 1.51, O14 1.20

Double bonds: C6=O11, O14=C15

SMILES: O=C(O)CCC(=O)SCF

Atoms in the order of the SMILES: O11, C6, O4, C7, C9, C15, O14, S8, C2, F3